**Conformers, computed (isolated molecules, atoms numbered as in the SMILES, hydrogens last, ±0.1 kcal/mol)**

C=C(C)CC(=S)C#CC:

conformer: shape | energy above the lowest (kcal/mol)
- 1: C1-C2-C4-C5 112°; C2-C4-C5-S6 109° | 0.00
- 2: C1-C2-C4-C5 8°; C2-C4-C5-S6 -104° | 0.83
- 3: C1-C2-C4-C5 -110°; C2-C4-C5-S6 92° | 0.96

CC(C)/C=C/[C@@H](O)C=O:

- 1: C1-C2-C4-C5 119°; C4-C5-C6-O7 129°; C5-C6-O7-H20 123°; C5-C6-C8-O9 -122°; hydrogen bond O7-H···O9 2.04 Å | 0.00
- 2: C1-C2-C4-C5 3°; C4-C5-C6-O7 131°; C5-C6-O7-H20 124°; C5-C6-C8-O9 -122°; hydrogen bond O7-H···O9 2.04 Å | 0.19
- 3: C1-C2-C4-C5 -2°; C4-C5-C6-O7 -7°; C5-C6-O7-H20 123°; C5-C6-C8-O9 -125°; hydrogen bond O7-H···O9 2.04 Å | 0.46
- 4: C1-C2-C4-C5 118°; C4-C5-C6-O7 -108°; C5-C6-O7-H20 113°; C5-C6-C8-O9 -117°; hydrogen bond O7-H···O9 2.07 Å | 1.99
- 5: C1-C2-C4-C5 120°; C4-C5-C6-O7 125°; C5-C6-O7-H20 -50°; C5-C6-C8-O9 86° | 3.18